## Electron affinities of radicals (calculated, gas phase, 298.15 K, machine-learned potential, ±0.02 eV)

radical: anion, electron affinity (eV)
[NH]C=CC=CC(F)F: [NH-]C=CC=CC(F)F, 2.081
N#Cc1ccncc1[NH]: N#Cc1ccncc1[NH-], 2.699
[O]C(C=CCO)C1CC1: [O-]C(C=CCO)C1CC1, 2.912